Enthalpies of isomers (computed, isolated molecules, 298.15 K, ±0.3 kcal/mol)

C9H14BN9O4S:

| isomer | relative enthalpy (kcal/mol) |
| --- | --- |
| CN(CO)/C(=N/c1c(O)nnnc1B(O)O)c1nnn(CCS)n1 | 0.0 |
| CN(CO)/C(=N\c1c(O)nnnc1B(O)O)c1nnn(CCS)n1 | 2.6 |

C10H14N2:

| isomer | relative enthalpy (kcal/mol) |
| --- | --- |
| c1[nH]nc2c1[C@@H]1CCCC[C@@H]1C2 | 0.0 |
| c1[nH]nc2c1[C@@H]1CCCC[C@H]1C2 | 0.8 |

C11H20BBrF3N3O3:

| isomer | relative enthalpy (kcal/mol) |
| --- | --- |
| CN(CCN)[C@@H]1C[C@H](B(O)O)C[C@@H](/C(Br)=N/O)[C@H]1C(F)(F)F | 0.0 |
| CN(CCN)[C@@H]1C[C@@H](B(O)O)C[C@@H](/C(Br)=N/O)[C@@H]1C(F)(F)F | 6.1 |
| CN(CCN)[C@@H]1C[C@@H](B(O)O)C[C@@H](/C(Br)=N\O)[C@@H]1C(F)(F)F | 9.3 |
| CN(CCN)[C@@H]1C[C@@H](B(O)O)C[C@H](/C(Br)=N\O)[C@@H]1C(F)(F)F | 11.0 |